**Conformers (computed, isolated molecules, atoms numbered as in the SMILES, hydrogens last, machine-learned potential, ±0.004 eV)**

c1ncc(CO[C@@H]2CCS[C@@H]3CCNC[C@H]23)nn1:

conformer: shape | energy above the lowest (eV)
1: C3-C4-C5-O6 3°; C4-C5-O6-C7 166°; C5-O6-C7-C8 -169°; O6 on C7 equatorial; C12 on C11 equatorial; C15 on C16 axial; S10 on C11 axial; C7 on C16 equatorial | 0.000
2: C3-C4-C5-O6 -1°; C4-C5-O6-C7 173°; C5-O6-C7-C8 -169°; O6 on C7 equatorial; C12 on C11 equatorial; C15 on C16 axial; S10 on C11 axial; C7 on C16 equatorial | 0.000
3: C3-C4-C5-O6 7°; C4-C5-O6-C7 -173°; C5-O6-C7-C8 -75°; O6 on C7 equatorial; C12 on C11 equatorial; C15 on C16 axial; S10 on C11 axial; C7 on C16 equatorial | 0.022
4: C3-C4-C5-O6 56°; C4-C5-O6-C7 75°; C5-O6-C7-C8 -151°; O6 on C7 equatorial; C12 on C11 equatorial; C15 on C16 axial; S10 on C11 axial; C7 on C16 equatorial | 0.027
5: C3-C4-C5-O6 -112°; C4-C5-O6-C7 -176°; C5-O6-C7-C8 -83°; O6 on C7 axial; C12 on C11 axial; C15 on C16 equatorial; S10 on C11 equatorial; C7 on C16 axial | 0.116

c1ncc(CO[C@@H]2CCS[C@H]3CCNC[C@@H]32)nn1:

1: C3-C4-C5-O6 -9°; C4-C5-O6-C7 -178°; C5-O6-C7-C8 -69° | 0.000
2: C3-C4-C5-O6 -52°; C4-C5-O6-C7 -70°; C5-O6-C7-C8 -67° | 0.019
3: C3-C4-C5-O6 -2°; C4-C5-O6-C7 -177°; C5-O6-C7-C8 -68° | 0.021
4: C3-C4-C5-O6 -6°; C4-C5-O6-C7 177°; C5-O6-C7-C8 -81° | 0.022
5: C3-C4-C5-O6 60°; C4-C5-O6-C7 70°; C5-O6-C7-C8 -111° | 0.051

c1ncc(N(CO[C@@H]2CCC[C@@H]3OCN[C@@H]32)c2cnnnc2)cn1:

1: C3-C4-N5-C6 -113°; C4-N5-C6-O7 96°; N5-C6-O7-C8 -78°; C6-O7-C8-C9 -106°; C4-N5-C17-C18 -163° | 0.000
2: C3-C4-N5-C6 126°; C4-N5-C6-O7 92°; N5-C6-O7-C8 166°; C6-O7-C8-C9 -178°; C4-N5-C17-C18 11° | 0.023
3: C3-C4-N5-C6 121°; C4-N5-C6-O7 -105°; N5-C6-O7-C8 74°; C6-O7-C8-C9 -137°; C4-N5-C17-C18 164° | 0.026
4: C3-C4-N5-C6 -103°; C4-N5-C6-O7 -134°; N5-C6-O7-C8 68°; C6-O7-C8-C9 -173°; C4-N5-C17-C18 18° | 0.033
5: C3-C4-N5-C6 19°; C4-N5-C6-O7 -75°; N5-C6-O7-C8 -139°; C6-O7-C8-C9 -163°; C4-N5-C17-C18 24°; O7 on C8 equatorial; O13 on C12 equatorial; N15 on C16 axial | 0.033

c1ncc(N(CO[C@@H]2CCC[C@@H]3OCN[C@H]32)c2cnnnc2)cn1:

1: C3-C4-N5-C6 80°; C4-N5-C6-O7 64°; N5-C6-O7-C8 70°; C6-O7-C8-C9 -158°; C4-N5-C17-C18 15°; O7 on C8 equatorial; O13 on C12 equatorial; N15 on C16 equatorial | 0.000
2: C3-C4-N5-C6 46°; C4-N5-C6-O7 -88°; N5-C6-O7-C8 -169°; C6-O7-C8-C9 -161°; C4-N5-C17-C18 -7°; O7 on C8 equatorial; O13 on C12 equatorial; N15 on C16 equatorial | 0.005
3: C3-C4-N5-C6 149°; C4-N5-C6-O7 72°; N5-C6-O7-C8 71°; C6-O7-C8-C9 -167°; C4-N5-C17-C18 -28°; O7 on C8 equatorial; O13 on C12 equatorial; N15 on C16 equatorial | 0.033
4: C3-C4-N5-C6 27°; C4-N5-C6-O7 47°; N5-C6-O7-C8 61°; C6-O7-C8-C9 -178°; C4-N5-C17-C18 -169°; O7 on C8 equatorial; O13 on C12 equatorial; N15 on C16 equatorial | 0.101
5: C3-C4-N5-C6 134°; C4-N5-C6-O7 90°; N5-C6-O7-C8 -175°; C6-O7-C8-C9 -83°; C4-N5-C17-C18 -171°; O7 on C8 equatorial; O13 on C12 equatorial; N15 on C16 equatorial | 0.104

c1ncc(N(CO[C@@H]2CCC[C@H]3OCN[C@@H]32)c2cnnnc2)cn1:

1: C3-C4-N5-C6 67°; C4-N5-C6-O7 102°; N5-C6-O7-C8 -74°; C6-O7-C8-C9 -113°; C4-N5-C17-C18 15°; O7 on C8 axial; O13 on C12 equatorial; N15 on C16 equatorial | 0.000
2: C3-C4-N5-C6 87°; C4-N5-C6-O7 73°; N5-C6-O7-C8 -173°; C6-O7-C8-C9 -88°; C4-N5-C17-C18 -150°; O7 on C8 axial; O13 on C12 equatorial; N15 on C16 equatorial | 0.088
3: C3-C4-N5-C6 50°; C4-N5-C6-O7 -90°; N5-C6-O7-C8 -167°; C6-O7-C8-C9 -80°; C4-N5-C17-C18 166°; O7 on C8 axial; O13 on C12 equatorial; N15 on C16 equatorial | 0.093
4: C3-C4-N5-C6 -26°; C4-N5-C6-O7 73°; N5-C6-O7-C8 68°; C6-O7-C8-C9 -103°; C4-N5-C17-C18 154°; O7 on C8 axial; O13 on C12 equatorial; N15 on C16 equatorial | 0.126
5: C3-C4-N5-C6 -22°; C4-N5-C6-O7 71°; N5-C6-O7-C8 111°; C6-O7-C8-C9 -77°; C4-N5-C17-C18 152°; O7 on C8 axial; O13 on C12 equatorial; N15 on C16 equatorial | 0.169

c1ncc(N(CO[C@@H]2CCC[C@H]3OCN[C@H]32)c2cnnnc2)cn1:

1: C3-C4-N5-C6 -100°; C4-N5-C6-O7 75°; N5-C6-O7-C8 -145°; C6-O7-C8-C9 -156°; C4-N5-C17-C18 37°; O7 on C8 axial; O13 on C12 equatorial; N15 on C16 axial | 0.000
2: C3-C4-N5-C6 -110°; C4-N5-C6-O7 110°; N5-C6-O7-C8 -63°; C6-O7-C8-C9 -131°; C4-N5-C17-C18 8° | 0.030
3: C3-C4-N5-C6 -149°; C4-N5-C6-O7 48°; N5-C6-O7-C8 64°; C6-O7-C8-C9 -173°; C4-N5-C17-C18 14° | 0.052
4: C3-C4-N5-C6 58°; C4-N5-C6-O7 109°; N5-C6-O7-C8 -68°; C6-O7-C8-C9 -78°; C4-N5-C17-C18 -169° | 0.077
5: C3-C4-N5-C6 -48°; C4-N5-C6-O7 91°; N5-C6-O7-C8 172°; C6-O7-C8-C9 -156°; C4-N5-C17-C18 -169° | 0.083